Calculated positions (Å), a relaxed molecule. Atoms in the order of the SMILES, hydrogens last

27
C10H13NO2S
C 0.13 2.62 -0.63
S -1.55 2.22 -1.14
N -1.67 0.56 -0.81
C -1.63 0.15 0.59
C -0.92 -1.20 0.74
C 0.52 -1.10 0.31
C 0.94 -1.61 -0.92
C 2.25 -1.45 -1.35
C 3.17 -0.77 -0.55
C 2.76 -0.27 0.68
C 1.45 -0.43 1.11
C -3.05 0.02 1.16
O -3.25 -0.11 2.33
O -4.02 0.01 0.25
H 0.26 3.68 -0.84
H 0.86 2.05 -1.21
H 0.29 2.45 0.43
H -1.00 0.04 -1.37
H -1.12 0.89 1.21
H -0.99 -1.50 1.79
H -1.44 -1.95 0.15
H 0.23 -2.16 -1.54
H 2.56 -1.85 -2.30
H 4.19 -0.64 -0.88
H 3.47 0.25 1.31
H 1.14 -0.04 2.07
H -3.58 0.16 -0.61

SMILES: CSN[C@H](Cc1ccccc1)C(=O)O